Reaction energies, calculated (gas phase, 298.15 K, from a machine-learned potential, ±0.03 eV)

reaction: heat of reaction (eV) | ΔG (eV)
CS(=O)c1cc(S)[nH]n1 + water, O ⇌ CSc1cc(S)[nH]n1 + hydrogen peroxide, OO: 2.092 | 2.028
COC(O)C(O)C(N)O ⇌ NC(O)C(O)C=O + methanol, CO: 0.582 | 0.019
OCc1nc(S)cc(Cl)n1 + hydrogen chloride, Cl ⇌ OCc1nccc(S)n1 + chlorine, ClCl: 1.304 | 1.285
C=CN(C)C + acetonitrile, CC#N ⇌ C=CN(C)CC#N + methane, C: -0.016 | 0.033